Geometry of O=C(O)C/C=C\C(=O)OCC(F)(F)F, C7H7F3O4 (calculated, isolated molecules, Å, at the energy minimum)

21
O=C(O)C/C=C\C(=O)OCC(F)(F)F C7H7F3O4
H 1.237 -2.339 1.565
H 1.073 3.423 -4.276
O 0.652 -0.889 -0.434
H -0.001 0.726 -2.400
C 0.311 1.583 -1.802
C -0.100 -0.440 0.397
H -0.197 -3.069 0.817
H -1.083 2.714 -0.545
O 1.108 2.607 -3.762
O -0.448 -1.129 1.509
H -1.409 1.099 1.204
H 1.337 1.351 -1.515
F 0.164 -2.222 3.956
C 0.153 -2.408 1.608
C -0.565 1.765 -0.605
C 0.326 2.802 -2.683
C -0.755 0.875 0.375
F -1.575 -3.109 3.049
C -0.254 -2.979 2.942
F 0.290 -4.192 3.083
O -0.265 3.830 -2.485

Rotational constants (GHz): 2.528, 0.198, 0.190